# Computed geometry and vibrations (isolated molecules, Å, at the energy minimum)

## CC(C)/C=C/c1ccc(N)cc1, C11H15N

27
CC(C)/C=C/c1ccc(N)cc1 C11H15N
H 1.6821 0.4981 4.5019
C -0.3741 -1.3071 -2.7355
H -1.8267 -0.1271 3.3818
H 1.8753 -0.8859 3.4253
H -0.2531 1.8113 0.6278
C 1.6238 0.1757 3.4620
C 0.1442 -0.0486 1.4741
H -0.1824 -1.5701 -5.2982
C -0.8191 -0.3129 3.7508
C -0.1110 0.7518 0.4331
H 0.3173 -1.1098 1.3123
C -0.2961 -0.9760 -1.3936
H 2.3737 0.7186 2.8887
C -0.2080 0.3567 -0.9758
H -0.7647 0.0126 4.7898
N -0.5098 -0.6469 -5.0678
H -0.6457 -1.3905 3.7282
C -0.2201 1.3408 -1.9664
H -0.1624 2.3819 -1.6750
C 0.2230 0.4095 2.8986
H -0.3175 -1.7696 -0.6594
H -0.1357 0.0390 -5.7021
H 0.0112 1.4818 2.9219
H -0.3055 1.8054 -4.0589
H -0.4533 -2.3456 -3.0310
C -0.3693 -0.3126 -3.7181
C -0.2961 1.0195 -3.3146

Harmonic vibrations (cm^-1): 23, 60, 77, 101, 183, 230, 243, 252, 274, 300, 330, 384, 400, 413, 436, 503, 526, 556, 633, 653, 732, 795, 824, 828, 854, 864, 883, 930, 950, 968, 971, 972, 989, 1032, 1090, 1135, 1145, 1165, 1198, 1202, 1240, 1283, 1309, 1326, 1332, 1346, 1358, 1387, 1399, 1418, 1470, 1494, 1496, 1508, 1516, 1558, 1627, 1656, 1673, 1705, 3026, 3028, 3033, 3098, 3103, 3116, 3118, 3122, 3130, 3166, 3170, 3183, 3192, 3565, 3668
Zero-point energy: 147.1 kcal/mol
Entropy at 298.15 K (vibrations below 60 cm^-1 counted as 60): 458.6 J/(mol K)
Rotational constants (GHz): 3.052, 0.342, 0.328

## C/C=C\B(O)O, C3H7BO2

13
C/C=C\B(O)O C3H7BO2
H -0.4217 -2.5431 0.9880
H 0.4198 2.2065 -0.7753
O -2.0402 -1.7070 -0.4791
H 2.5060 1.0055 -0.0517
B -0.9260 -1.0173 -0.0734
H -1.4026 0.8620 -1.2347
O -0.0907 -1.6645 0.7889
C 1.5893 0.9017 0.5309
C -0.6493 0.4283 -0.5806
H -2.5896 -1.2101 -1.0840
H 1.6581 1.6188 1.3506
H 1.5418 -0.0997 0.9429
C 0.4051 1.2190 -0.3226

Harmonic vibrations (cm^-1): 38, 138, 200, 287, 321, 423, 513, 573, 610, 634, 763, 785, 938, 1015, 1017, 1043, 1076, 1098, 1271, 1318, 1404, 1430, 1465, 1494, 1501, 1683, 3037, 3090, 3101, 3130, 3177, 3852, 3898
Zero-point energy: 66.2 kcal/mol
Entropy at 298.15 K (vibrations below 60 cm^-1 counted as 60): 344.3 J/(mol K)
Rotational constants (GHz): 7.020, 2.277, 1.738